## Bond dissociation enthalpies of C#Cc1ccc2ccc([N+](=O)[O-])nc2c1 (calculated, isolated molecules, 298.15 K, from a machine-learned potential, ±3 kJ/mol)

bond	radicals formed	bond dissociation enthalpy (kJ/mol)
C-N	C#Cc1ccc2cc[c]nc2c1 + O=[N+][O-]	273.0
C-H	C#Cc1ccc2[c]cc([N+](=O)[O-])nc2c1 + hydrogen atom ([H])	474.9
C-H	C#Cc1c[c]c2ccc([N+](=O)[O-])nc2c1 + hydrogen atom ([H])	475.0
C-H	C#Cc1[c]cc2ccc([N+](=O)[O-])nc2c1 + hydrogen atom ([H])	479.1
C-H	C#Cc1ccc2c[c]c([N+](=O)[O-])nc2c1 + hydrogen atom ([H])	483.1
C-H	C#Cc1[c]c2nc([N+](=O)[O-])ccc2cc1 + hydrogen atom ([H])	489.1
C-H	[C]#Cc1ccc2ccc([N+](=O)[O-])nc2c1 + hydrogen atom ([H])	552.8
C-C	[C]#C + O=[N+]([O-])c1ccc2cc[c]cc2n1	583.9